Isomers of C12H16O2 (calculated, isolated molecules, 298.15 K, from a machine-learned potential, ±0.01 eV):

isomer,ΔH relative to the lowest isomer listed (eV)
Cc1ccc(C[C@H](CO)[C@@H]2CO2)cc1,0.000
Cc1ccc(C[C@H](CO)[C@H]2CO2)cc1,0.025